**Calculated bond lengths and angles (gas phase, atoms numbered as in the SMILES, hydrogens last)**

**OCOC(=S)CCl**

| bond | length (Å) |
| --- | --- |
| O1-C2 | 1.372 |
| C2-O3 | 1.448 |
| O3-C4 | 1.320 |
| C4=S5 | 1.634 |
| C4-C6 | 1.503 |
| C6-Cl7 | 1.781 |

| angle | value (degrees) |
| --- | --- |
| O1-C2-O3 | 112.4 |
| C2-O3-C4 | 117.5 |
| O3-C4-S5 | 126.8 |
| O3-C4-C6 | 110.8 |
| S5-C4-C6 | 122.4 |
| C4-C6-Cl7 | 110.5 |

**COC[C@@H](C)C(C)C**

| bond | length (Å) |
| --- | --- |
| C1-O2 | 1.406 |
| O2-C3 | 1.412 |
| C3-C4 | 1.519 |
| C4-C5 | 1.527 |
| C4-C6 | 1.537 |
| C6-C7 | 1.525 |
| C6-C8 | 1.526 |

| angle | value (degrees) |
| --- | --- |
| C1-O2-C3 | 111.4 |
| O2-C3-C4 | 109.3 |
| C3-C4-C5 | 109.8 |
| C3-C4-C6 | 112.3 |
| C5-C4-C6 | 112.2 |
| C4-C6-C7 | 112.0 |
| C4-C6-C8 | 111.2 |
| C7-C6-C8 | 109.5 |

**CC(=O)Cc1ccc(C=O)s1**

| bond | length (Å) |
| --- | --- |
| C1-C2 | 1.504 |
| C2=O3 | 1.209 |
| C2-C4 | 1.525 |
| C4-C5 | 1.500 |
| C5:C6 | 1.374 |
| C6:C7 | 1.413 |
| C7:C8 | 1.375 |
| C8-C9 | 1.456 |
| C9=O10 | 1.213 |
| C8:S11 | 1.718 |
| S11:C5 | 1.715 |

| angle | value (degrees) |
| --- | --- |
| C1-C2-O3 | 122.9 |
| C1-C2-C4 | 116.5 |
| O3-C2-C4 | 120.6 |
| C2-C4-C5 | 109.4 |
| C4-C5-C6 | 126.8 |
| C4-C5-S11 | 121.3 |
| C6-C5-S11 | 111.8 |
| C5-C6-C7 | 112.3 |
| C6-C7-C8 | 112.6 |
| C7-C8-C9 | 127.0 |
| C7-C8-S11 | 111.5 |
| C9-C8-S11 | 121.5 |
| C8-C9-O10 | 124.3 |
| C8-S11-C5 | 91.8 |

**C=C[C@@]12CC[C@@]1(C(=O)Nc1cccc3ccccc13)CCN2**

| bond | length (Å) |
| --- | --- |
| C1=C2 | 1.334 |
| C2-C3 | 1.515 |
| C3-C4 | 1.569 |
| C4-C5 | 1.571 |
| C5-C6 | 1.560 |
| C6-C7 | 1.553 |
| C7=O8 | 1.220 |
| C7-N9 | 1.358 |
| N9-C10 | 1.402 |
| C10:C11 | 1.378 |
| C11:C12 | 1.410 |
| C12:C13 | 1.368 |
| C13:C14 | 1.416 |
| C14:C15 | 1.417 |
| C15:C16 | 1.370 |
| C16:C17 | 1.409 |
| C17:C18 | 1.373 |
| C18:C19 | 1.420 |
| C6-C20 | 1.525 |
| C20-C21 | 1.571 |
| C21-N22 | 1.517 |
| C6-C3 | 1.528 |
| C19:C10 | 1.434 |
| N22-C3 | 1.457 |
| C19:C14 | 1.420 |

| angle | value (degrees) |
| --- | --- |
| C1-C2-C3 | 126.3 |
| C2-C3-C4 | 105.3 |
| C2-C3-C6 | 113.3 |
| C2-C3-N22 | 111.5 |
| C4-C3-C6 | 86.7 |
| C4-C3-N22 | 134.6 |
| C6-C3-N22 | 101.8 |
| C3-C4-C5 | 85.6 |
| C4-C5-C6 | 85.5 |
| C5-C6-C7 | 103.1 |
| C5-C6-C20 | 141.2 |
| C5-C6-C3 | 87.4 |
| C7-C6-C20 | 106.0 |
| C7-C6-C3 | 118.1 |

**C=C[C@@]12CC[C@]1(C(=O)Nc1cccc3ccccc13)CCN2**

| bond | length (Å) |
| --- | --- |
| C1=C2 | 1.332 |
| C2-C3 | 1.488 |
| C3-C4 | 1.556 |
| C4-C5 | 1.544 |
| C5-C6 | 1.546 |
| C6-C7 | 1.510 |
| C7=O8 | 1.219 |
| C7-N9 | 1.368 |
| N9-C10 | 1.404 |
| C10:C11 | 1.377 |
| C11:C12 | 1.410 |
| C12:C13 | 1.367 |
| C13:C14 | 1.416 |
| C14:C15 | 1.416 |
| C15:C16 | 1.370 |
| C16:C17 | 1.409 |
| C17:C18 | 1.373 |
| C18:C19 | 1.419 |
| C6-C20 | 1.535 |
| C20-C21 | 1.540 |
| C21-N22 | 1.464 |
| C6-C3 | 1.599 |
| C19:C10 | 1.433 |
| N22-C3 | 1.447 |
| C19:C14 | 1.421 |

| angle | value (degrees) |
| --- | --- |
| C1-C2-C3 | 125.1 |
| C2-C3-C4 | 113.3 |
| C2-C3-C6 | 116.9 |
| C2-C3-N22 | 114.2 |
| C4-C3-C6 | 87.8 |
| C4-C3-N22 | 113.5 |
| C6-C3-N22 | 108.5 |
| C3-C4-C5 | 91.0 |
| C4-C5-C6 | 90.1 |
| C5-C6-C7 | 122.0 |
| C5-C6-C20 | 114.6 |
| C5-C6-C3 | 89.4 |
| C7-C6-C20 | 110.1 |
| C7-C6-C3 | 115.0 |

**OC[C@@H]1[C@@H](CN/C=N/O)[C@H](Br)CN[C@H]1S**

| bond | length (Å) |
| --- | --- |
| O1-C2 | 1.428 |
| C2-C3 | 1.522 |
| C3-C4 | 1.548 |
| C4-C5 | 1.533 |
| C5-N6 | 1.455 |
| N6-C7 | 1.365 |
| C7=N8 | 1.280 |
| N8-O9 | 1.422 |
| C4-C10 | 1.519 |
| C10-Br11 | 1.966 |
| C10-C12 | 1.516 |
| C12-N13 | 1.453 |
| N13-C14 | 1.454 |
| C14-S15 | 1.815 |
| C14-C3 | 1.541 |

| angle | value (degrees) |
| --- | --- |
| O1-C2-C3 | 107.7 |
| C2-C3-C4 | 110.7 |
| C2-C3-C14 | 110.8 |
| C4-C3-C14 | 110.8 |
| C3-C4-C5 | 112.5 |
| C3-C4-C10 | 109.5 |
| C5-C4-C10 | 111.4 |
| C4-C5-N6 | 113.3 |
| C5-N6-C7 | 122.6 |
| N6-C7-N8 | 122.5 |
| C7-N8-O9 | 108.5 |
| C4-C10-Br11 | 111.2 |
| C4-C10-C12 | 112.0 |
| Br11-C10-C12 | 108.6 |